# Electron affinities of radicals, calculated (isolated molecules, 298.15 K, machine-learned potential, ±0.03 eV)

radical: anion | electron affinity (eV)
[CH2]C(=O)c1cccc2ccc(C=C)cc12: C=Cc1ccc2cccc(C([CH2-])=O)c2c1 | 2.251
C=Cc1ccc2cccc(C([NH])=O)c2c1: C=Cc1ccc2cccc(C([NH-])=O)c2c1 | 3.155